Computed geometry and vibrations (gas phase, Å, at the energy minimum)

C1CC[C@@H]2OCN[C@]23NCSC[C@H]3C1, C10H18N2OS

Vibrational wavenumbers, cm⁻¹: 89, 107, 166, 180, 192, 222, 253, 268, 291, 314, 334, 380, 426, 472, 477, 530, 574, 593, 606, 667, 703, 744, 754, 794, 797, 825, 858, 873, 894, 932, 948, 986, 988, 1005, 1045, 1060, 1074, 1091, 1102, 1111, 1131, 1139, 1148, 1178, 1191, 1216, 1239, 1250, 1251, 1254, 1282, 1292, 1307, 1319, 1333, 1353, 1372, 1383, 1385, 1397, 1402, 1416, 1445, 1455, 1466, 1475, 1488, 1494, 1503, 1514, 1521, 1532, 2987, 3023, 3039, 3042, 3048, 3054, 3058, 3059, 3062, 3081, 3087, 3089, 3100, 3110, 3116, 3154, 3511, 3522
Zero-point energy: 748 kJ/mol
Entropy at 298.15 K (vibrations below 60 cm^-1 counted as 60): 444.6 J/(mol K)
Rotational constants (GHz): 0.873, 0.600, 0.455

32
C10H18N2OS
H 1.78 -0.11 0.45
H -0.56 0.90 -2.68
H 1.27 1.51 -1.16
S -2.77 0.82 -1.71
H 2.11 -2.29 0.13
C -0.47 -0.46 -0.97
H 2.08 2.92 0.37
C 0.60 -0.85 2.02
O 1.30 1.47 1.65
C -2.23 1.82 -0.27
C -1.16 0.13 -2.20
H 0.45 3.22 1.04
C -0.13 0.65 0.03
C 0.93 0.24 1.05
C 1.04 -2.35 -0.07
H 1.47 -1.00 2.67
H -1.73 2.71 -0.65
H 0.51 -3.00 1.90
H -0.79 -2.22 1.07
N 0.53 1.83 -0.54
H -3.14 2.11 0.23
H -1.83 0.41 1.13
C 1.12 2.47 0.63
H -0.23 -0.56 2.67
C 0.28 -2.15 1.26
N -1.34 1.17 0.67
H -1.39 -0.65 -2.93
H 1.57 -0.85 -1.57
H 0.41 -2.03 -2.12
C 0.69 -1.41 -1.26
H 0.86 -3.38 -0.38
H -1.24 -1.06 -0.48

OCc1ccc2ccccc2n1, C10H9NO

Vibrational wavenumbers, cm⁻¹: 70, 115, 172, 177, 273, 353, 393, 441, 450, 495, 523, 524, 553, 631, 656, 724, 756, 789, 796, 830, 885, 926, 974, 981, 994, 1002, 1034, 1038, 1110, 1135, 1160, 1166, 1225, 1233, 1264, 1279, 1321, 1343, 1389, 1417, 1456, 1482, 1506, 1517, 1550, 1617, 1651, 1669, 3005, 3032, 3177, 3179, 3190, 3197, 3203, 3212, 3681
Zero-point energy: 442 kJ/mol
Entropy at 298.15 K (vibrations below 60 cm^-1 counted as 60): 396.1 J/(mol K)
Rotational constants (GHz): 2.217, 0.658, 0.509

21
C10H9NO
C 0.30 2.06 -0.37
C 0.59 -1.34 1.08
C 0.09 0.69 -0.14
C 1.77 0.78 1.63
O -2.65 -1.04 -2.46
C -1.03 -1.25 -0.68
H -2.22 -0.19 -2.30
C 1.22 2.76 0.38
H -0.28 2.54 -1.15
H 1.37 3.81 0.19
H -1.56 -2.75 -2.09
H 2.68 2.68 1.96
H 2.34 0.27 2.40
C -0.33 -1.99 0.31
C 1.96 2.11 1.39
H -0.54 -3.04 0.44
H 1.15 -1.87 1.85
C 0.83 0.04 0.88
H -2.82 -2.38 -0.91
C -2.05 -1.93 -1.55
N -0.83 0.03 -0.90